Conformers of CC(C)(C)[C@H]1CNC[C@@H](C(F)F)C1 (calculated, isolated molecules, atoms numbered as in the SMILES, hydrogens last, machine-learned potential, ±0.4 kJ/mol)

conformer	shape	ΔE (kJ/mol)
1	C1-C2-C5-C6 -61°; C8-C9-C10-F11 -59°; C2 on C5 equatorial; C10 on C9 equatorial	0.0
2	C1-C2-C5-C6 -62°; C8-C9-C10-F11 59°; C2 on C5 equatorial; C10 on C9 equatorial	3.8
3	C1-C2-C5-C6 49°; C8-C9-C10-F11 177°	19.0
4	C1-C2-C5-C6 -53°; C8-C9-C10-F11 -55°	22.2